## Bond strengths of CS(=O)(=O)CC(=O)C=CCC(=O)O (calculated, gas phase, 298.15 K, some bonds left out, ±2 kJ/mol)

bond: radicals formed, bond dissociation enthalpy (kJ/mol)
- O-H: CS(=O)(=O)CC(=O)C=CCC([O])=O + hydrogen atom ([H]), 463.9
- C-O: CS(=O)(=O)CC(=O)C=CC[C]=O + hydroxyl radical ([OH]), 458.6
- C-H: CS(=O)(=O)CC(=O)C=[C]CC(=O)O + hydrogen atom ([H]), 455.9
- C-H: CS(=O)(=O)CC(=O)[C]=CCC(=O)O + hydrogen atom ([H]), 452.8
- C-H: CS(=O)(=O)[CH]C(=O)C=CCC(=O)O + hydrogen atom ([H]), 420.2
- C-C: CS(=O)(=O)C[C]=O + [CH]=CCC(=O)O, 418.3
- C-C: [CH]=CC(=O)CS(C)(=O)=O + [CH2]C(=O)O, 408.5
- C-C: [CH2]S(C)(=O)=O + O=[C]C=CCC(=O)O, 359.4
- C-H: CS(=O)(=O)CC(=O)C=C[CH]C(=O)O + hydrogen atom ([H]), 342.6
- C-C: [CH2]C=CC(=O)CS(C)(=O)=O + O=[C]O, 311.1
- C-S: methyl radical ([CH3]) + O=C(O)CC=CC(=O)C[S](=O)=O, 310.3
- C-S: C[S](=O)=O + [CH2]C(=O)C=CCC(=O)O, 273.0